## Calculated conformers of O=C(Cc1cccc(Br)c1)[C@@H]1CCC[C@@H]2CCCC[C@H]2C1 (gas phase, atoms numbered as in the SMILES, hydrogens last, ±0.004 eV)

| conformer | shape | ΔE (eV) |
| --- | --- | --- |
| 1 | O1-C2-C3-C4 88°; C2-C3-C4-C5 -58°; O1-C2-C11-C12 0°; C14 on C15 equatorial; C21 on C20 equatorial | 0.000 |
| 2 | O1-C2-C3-C4 105°; C2-C3-C4-C5 -62°; O1-C2-C11-C12 131°; C14 on C15 equatorial; C21 on C20 equatorial | 0.087 |
| 3 | O1-C2-C3-C4 108°; C2-C3-C4-C5 118°; O1-C2-C11-C12 132°; C14 on C15 equatorial; C21 on C20 equatorial | 0.096 |
| 4 | O1-C2-C3-C4 -10°; C2-C3-C4-C5 -104°; O1-C2-C11-C12 -10°; C14 on C15 equatorial; C21 on C20 equatorial | 0.139 |
| 5 | O1-C2-C3-C4 -6°; C2-C3-C4-C5 -87°; O1-C2-C11-C12 -11°; C14 on C15 equatorial; C21 on C20 equatorial | 0.140 |